Proton affinities, calculated (gas phase, 298.15 K, machine-learned potential, ±1.9 kJ/mol)

**C#CC(C)=N**

| ion formed | atom | proton affinity (kJ/mol) |
| --- | --- | --- |
| C#CC(C)=[NH2+] | N | 912.9 |

**C#CCC(=O)NCOC**

| ion formed | atom | proton affinity (kJ/mol) |
| --- | --- | --- |
| C#CCC(=[OH+])NCOC | O | 876.0 |

**NN1CC(F)CC1=O**

| ion formed | atom | proton affinity (kJ/mol) |
| --- | --- | --- |
| NN1CC(F)CC1=[OH+] | O | 890.9 |
| [NH3+]N1CC(F)CC1=O | N | 848.7 |

**CN1CCN(Br)CC1**

| ion formed | atom | proton affinity (kJ/mol) |
| --- | --- | --- |
| C[NH+]1CCN(Br)CC1 | N | 943.5 |
| CN1CC[NH+](Br)CC1 | N | 909.4 |

**c1cnc2scnc2n1**

| ion formed | atom | proton affinity (kJ/mol) |
| --- | --- | --- |
| c1c[nH+]c2ncsc2n1 | N | 886.9 |
| c1cnc2sc[nH+]c2n1 | N | 886.4 |
| c1c[nH+]c2scnc2n1 | N | 859.7 |

**NC=C[SiH3]**

| ion formed | atom | proton affinity (kJ/mol) |
| --- | --- | --- |
| [NH3+]C=C[SiH3] | N | 858.3 |

**OB(O)C1COOC1**

| ion formed | atom | proton affinity (kJ/mol) |
| --- | --- | --- |
| OB(O)C1CO[OH+]C1 | O | 785.8 |

**C=C(C)CPCC(C)=O**

| ion formed | atom | proton affinity (kJ/mol) |
| --- | --- | --- |
| C=C(C)C[PH2+]CC(C)=O | P | 920.6 |
| C=C(C)CPCC(C)=[OH+] | O | 869.9 |

**O=CCCC(F)F**

| ion formed | atom | proton affinity (kJ/mol) |
| --- | --- | --- |
| [OH+]=CCCC(F)F | O | 782.3 |

**NCc1nsc(F)n1**

| ion formed | atom | proton affinity (kJ/mol) |
| --- | --- | --- |
| [NH3+]Cc1nsc(F)n1 | N | 899.1 |
| NCc1nc(F)s[nH+]1 | N | 873.5 |
| NCc1nsc(F)[nH+]1 | N | 865.5 |

**NCc1nn[nH]n1**

| ion formed | atom | proton affinity (kJ/mol) |
| --- | --- | --- |
| [NH3+]Cc1nn[nH]n1 | N | 898.2 |
| NCc1n[nH]n[nH+]1 | N | 886.5 |
| NCc1nn[nH][nH+]1 | N | 827.5 |
| NCc1n[nH][nH+]n1 | N | 792.6 |

**C[Si](C)(C)N1CC1F**

| ion formed | atom | proton affinity (kJ/mol) |
| --- | --- | --- |
| C[Si](C)(C)[NH+]1CC1F | N | 924.1 |